## Conformers of N#Cc1ccc(NC(=O)NN)cc1 (calculated, gas phase, atoms numbered as in the SMILES, hydrogens last, ±0.4 kJ/mol)

conformer: shape | ΔE (kJ/mol)
1: C5-C6-N7-C8 180°; C6-N7-C8-O9 3°; N7-C8-N10-N11 -15°; C8-N10-N11-H18 -103° | 0.00
2: C5-C6-N7-C8 -177°; C6-N7-C8-O9 3°; N7-C8-N10-N11 172°; C8-N10-N11-H18 -25° | 8.80
3: C5-C6-N7-C8 179°; C6-N7-C8-O9 2°; N7-C8-N10-N11 -17°; C8-N10-N11-H18 -46° | 17.65